Tautomeric equilibria (computed, isolated molecules, 298.15 K, ±0.3 to 0.7 kcal/mol):

| tautomer A | tautomer B | ΔH (A to B) (kcal/mol) | ΔG (A to B) (kcal/mol) |
| --- | --- | --- | --- |
| C#CC(CN(C)C)N=O | C#CC(CN(C)C)=NO | -18.2 | -17.7 |
| C#CCC(CC=C(O)O)=NO | C#CCC(CCC(=O)O)=NO | -22.2 | -22.5 |
| C#CCC(CCC(=O)O)N=O | C#CCC(CCC(=O)O)=NO | -17.6 | -17.3 |
| C#CCC(CC=C(O)O)N=O | C#CCC(CCC(=O)O)=NO | -40.8 | -40.8 |
| C#CCC(Cc1ccc(F)cc1)N=O | C#CCC(Cc1ccc(F)cc1)=NO | -16.2 | -16.3 |
| C#CCCC(N=O)c1ccc([N+](=O)[O-])cc1 | C#CCCC(=NO)c1ccc([N+](=O)[O-])cc1 | -17.9 | -17.2 |
| C#CCCC(C)N=O | C#CCCC(C)=NO | -17.6 | -17.7 |
| C=C(C)C(C)N=O | C=C(C)C(C)=NO | -20.3 | -19.9 |